## Binding of pairs of molecules (computed, gas phase, best geometry found, against the relaxed molecules far apart, ±0.1 kcal/mol)

pair: energy gained on contact (kcal/mol)
- methyl formate, COC=O with nitromethane, C[N+](=O)[O-]: 6.3
- tetramethylammonium, C[N+](C)(C)C with fluoromethane, CF: 9.5
- CN(C)CBr with methane, C: 1.4
- OCCSCBr with methyl formate, COC=O: 5.4
- methylammonium, C[NH3+] with chloromethane, CCl: 12.1
- C[C@@H](Br)CN with hydrogen sulfide, S: 3.2